Electron affinities of radicals, calculated (isolated molecules, 298.15 K, from a machine-learned potential, ±3 kJ/mol)

radical	anion	electron affinity (kJ/mol)
C1C[N]CNC23CCNCC2CSC3C1	C1C[N-]CNC23CCNCC2CSC3C1	125
C1CNC[N]C23CCNCC2CSC3C1	C1CNC[N-]C23CCNCC2CSC3C1	163
C1CNCNC23CC[N]CC2CSC3C1	C1CNCNC23CC[N-]CC2CSC3C1	114
C1C[N]COC1	C1C[N-]COC1	116